Geometry (calculated, isolated molecules, Å, at the energy minimum)

52
C17H28N4O3
C 1.9231 -1.3535 -2.2460
H 1.8824 2.0107 0.9965
C -0.8031 -0.0769 -1.3398
H 3.5846 1.8389 -0.7515
H 1.6741 -2.4035 -2.3833
H 2.0389 -1.5963 -0.1142
H 1.7885 2.2755 3.6759
C 3.7125 0.3749 -2.3425
O 1.1575 1.3919 -1.3461
H -2.6784 0.6635 -1.3899
C 1.5159 -0.9446 -0.8229
H -0.4886 1.6693 -0.1147
C 1.9284 0.5124 -0.5223
H 3.1214 0.9741 -3.0372
O 0.6425 0.4660 1.5852
H -3.9565 1.3427 3.3026
H 4.7646 0.5792 -2.5456
H -2.1062 0.5374 1.1670
H -0.7479 -0.3181 -2.4091
H -3.9874 -1.0755 -0.9459
H -3.3632 -3.0622 0.1234
C -3.6036 1.4290 2.2739
N -1.3530 2.2820 3.7933
H -4.3124 0.8995 1.6427
H 3.6291 -1.4156 -3.5543
C 3.3936 -1.0987 -2.5374
H 4.0153 -1.6981 -1.8642
C -2.5465 -2.3483 -0.0012
H 4.0278 0.2135 -0.2344
H -2.7858 -1.7336 -2.0608
N -2.3037 0.8034 2.1303
C 0.7386 2.1056 3.5078
H -2.1956 2.6114 4.2226
H -0.6826 2.0151 -1.8359
O -0.3517 -2.4260 -1.1404
C 0.1222 1.2975 2.5362
C -1.2828 -3.1391 -0.3483
N -2.1915 -0.0603 -0.8731
H -0.8038 -3.4921 0.5711
C -1.2386 1.4307 2.7463
H -1.5389 -4.0109 -0.9489
C -0.2360 1.3235 -1.1199
H -3.6082 2.4882 1.9919
C 3.3847 0.7779 -0.9147
N -0.1615 2.7155 4.2741
H 1.3281 -0.7890 -2.9671
H -2.4327 -1.8293 0.9512
H 2.6921 0.5096 1.4924
C -2.9302 -1.3173 -1.0562
C 1.8334 0.9193 0.9538
C 0.0078 -1.1506 -0.6166
H -0.2166 -1.1189 0.4462
SMILES: CNc1[nH]ncc1OC[C@@]12CCCC[C@@H]1[C@@H]1OCCCN[C@H]1CO2

19
C6H10O3
C 0.8808 -0.0100 1.2028
H 0.5772 -1.1940 -1.2536
O 0.1245 -2.2377 1.8995
H -1.8981 1.8149 -1.4361
C -0.0364 -1.4895 -0.3938
O -1.0323 -0.5044 -0.1230
C -0.8635 1.7591 -1.7720
H -0.7833 -1.9226 1.9334
H -1.0273 1.0947 1.1358
H -0.7903 0.8713 -2.3993
H 1.7589 -1.9734 0.7570
C 0.0639 1.6197 -0.5971
H -0.5933 2.6413 -2.3428
C -0.3277 0.5903 0.4662
O 1.0558 2.2999 -0.4616
C 0.7857 -1.5067 0.8817
H 0.8406 0.1467 2.2769
H 1.8004 0.4323 0.8254
H -0.5355 -2.4319 -0.5994
SMILES: CC(=O)[C@@H]1C[C@@H](O)CO1

19
C6H10O3
C -0.6313 -0.8478 -0.2634
H -1.2179 -1.7233 -0.5503
H 0.6952 -1.0968 2.4119
O 0.5652 -1.2984 0.3604
O 0.4331 1.6657 0.6568
H 1.8610 -0.1341 1.4688
C 0.8345 -0.4938 1.5128
H -2.0257 0.7223 0.3213
C -1.3417 0.0094 0.7763
C -0.1517 0.6556 1.4706
H 1.7250 0.3202 -1.4479
H -0.3823 1.0405 2.4650
O -1.2576 0.5570 -2.0656
H 1.3270 -1.1918 -2.2352
H -1.8893 -0.6175 1.4793
C -0.3557 -0.0673 -1.5497
H -0.2474 2.2992 0.4180
H 1.0368 0.3521 -3.0953
C 1.0227 -0.1511 -2.1338
SMILES: CC(=O)[C@@H]1C[C@H](O)CO1

50
C16H29FO4
H 1.2875 -1.8291 -4.1693
C 0.2449 -1.5799 -0.4309
H -0.3216 2.4078 4.7166
C -0.9666 1.4681 0.2715
H 1.2293 -1.1712 1.9466
H 0.8189 -3.9317 -2.8848
H 1.8294 1.8215 3.5754
H -0.3972 -1.9341 -3.6707
O 0.0533 1.8824 -2.8861
C 0.1502 0.9337 -0.6274
C 0.3637 -1.8419 1.9228
F 1.9670 2.0629 -1.6929
C -0.4685 -1.6673 3.1689
H 0.3537 -3.7174 -0.4193
H 1.1786 0.8265 -4.2441
H -1.4378 0.6440 0.7992
H 0.1169 -1.9257 4.0510
H -2.3622 -1.6669 -0.3868
H -0.5327 0.3775 -4.0943
O 0.3632 1.6848 2.2185
C 0.6239 -1.8218 -3.3017
C -0.4412 2.4276 1.3207
O -0.4474 -1.5180 0.8062
O -1.4713 -0.4949 -1.8765
H 1.6669 3.2456 2.5430
H 0.2573 3.0092 -1.2892
H 0.1603 3.2317 0.8758
H -0.4365 3.8798 3.7443
H 1.7691 -0.3364 -2.2568
H -1.7289 1.9665 -0.3322
C 0.2541 3.1568 4.1745
H 2.0075 -2.9256 -2.0755
C 0.0804 -2.9262 -1.1196
H -0.7881 -0.6305 3.2539
C 0.3637 0.6475 -3.5407
H 1.3156 -1.4318 -0.2342
C 0.7369 -0.4779 -2.5888
H -2.9754 -0.0133 -0.5119
C -0.1547 -0.4064 -1.3387
H -1.3465 -2.3102 3.1355
C -2.5865 -0.8588 -1.0778
H 0.8896 3.6854 4.8847
H -3.3499 -1.1840 -1.7815
H 0.7303 -2.8712 1.8365
C 1.1083 2.4928 3.1111
C 0.5653 2.0209 -1.6255
H -1.2788 2.8946 1.8474
H 1.0176 0.7586 0.0121
H -0.9663 -3.0739 -1.3900
C 0.9548 -2.9806 -2.3689
SMILES: CCOCC[C@@H]1[C@@H](F)OC[C@@H]2CCC[C@H](OCC)[C@]21OC